Computed bonds broken and formed (isolated molecules, 298.15 K, bond dissociation enthalpies in kJ/mol, ±2 kJ/mol)

CCC(CCN)OC(C)=O + hydrogen fluoride, F → CCF + CC(=O)OCCCN: ΔH 61.9 kJ/mol
  broken: C-C in CCC(CCN)OC(C)=O 374.6, F-H in hydrogen fluoride, F 570.3
  formed: C-F in CCF 473.2, C-H in CC(=O)OCCCN 409.8